Vibrations (calculated, isolated molecules, harmonic)

CS/C=C/CN(C)C, C6H13NS:

Vibrational wavenumbers, cm⁻¹: 39, 64, 97, 129, 165, 178, 256, 268, 294, 323, 361, 393, 448, 533, 737, 781, 822, 890, 963, 977, 994, 998, 1056, 1070, 1117, 1126, 1176, 1213, 1246, 1305, 1310, 1320, 1359, 1394, 1441, 1469, 1477, 1488, 1492, 1492, 1504, 1506, 1518, 1670, 2913, 2930, 2938, 3047, 3048, 3075, 3084, 3123, 3133, 3133, 3138, 3152, 3162
Zero-point energy: 480.5 kJ/mol
Entropy at 298.15 K (vibrations below 60 cm^-1 counted as 60): 425.4 J/(mol K)
Rotational constants (GHz): 4.888, 0.600, 0.566

CS/C=C\CN(C)C, C6H13NS:

Vibrational wavenumbers, cm⁻¹: 30, 39, 79, 149, 175, 206, 253, 259, 283, 384, 399, 415, 499, 580, 696, 738, 774, 882, 955, 976, 984, 1001, 1051, 1068, 1087, 1124, 1176, 1212, 1227, 1308, 1314, 1347, 1363, 1408, 1442, 1468, 1478, 1487, 1492, 1492, 1505, 1506, 1518, 1662, 2928, 2936, 2941, 3047, 3050, 3076, 3080, 3124, 3129, 3140, 3152, 3155, 3176
Zero-point energy: 481.1 kJ/mol
Entropy at 298.15 K (vibrations below 60 cm^-1 counted as 60): 422.4 J/(mol K)
Rotational constants (GHz): 4.040, 0.692, 0.688

Clc1ccc(CO/C=C/c2ccncc2)cc1, C14H12ClNO:

Vibrational wavenumbers, cm⁻¹: 21, 24, 31, 82, 93, 133, 148, 232, 244, 274, 330, 334, 360, 386, 404, 413, 445, 496, 540, 549, 639, 651, 677, 686, 720, 751, 806, 816, 840, 847, 854, 878, 894, 960, 963, 979, 987, 989, 1002, 1008, 1034, 1047, 1091, 1108, 1120, 1123, 1182, 1195, 1228, 1242, 1257, 1274, 1294, 1310, 1326, 1342, 1359, 1374, 1399, 1440, 1446, 1502, 1532, 1532, 1597, 1624, 1645, 1649, 1694, 3034, 3104, 3169, 3170, 3172, 3189, 3194, 3195, 3196, 3204, 3212, 3214
Zero-point energy: 595.2 kJ/mol
Entropy at 298.15 K (vibrations below 60 cm^-1 counted as 60): 509.7 J/(mol K)
Rotational constants (GHz): 0.663, 0.200, 0.166

O=C1N[C@H](c2ccc(Cl)cc2)[C@H]1C1CC1, C12H12ClNO:

Vibrational wavenumbers, cm⁻¹: 29, 40, 48, 77, 134, 167, 179, 189, 265, 318, 349, 366, 392, 416, 445, 494, 509, 569, 637, 696, 707, 729, 754, 800, 818, 830, 842, 847, 863, 926, 935, 964, 986, 1000, 1026, 1035, 1054, 1062, 1092, 1120, 1123, 1126, 1142, 1178, 1194, 1207, 1209, 1237, 1238, 1259, 1303, 1323, 1346, 1386, 1387, 1411, 1446, 1474, 1518, 1532, 1623, 1648, 1845, 3057, 3078, 3143, 3152, 3157, 3176, 3185, 3212, 3213, 3232, 3250, 3612
Zero-point energy: 564.2 kJ/mol
Entropy at 298.15 K (vibrations below 60 cm^-1 counted as 60): 485.8 J/(mol K)
Rotational constants (GHz): 1.502, 0.227, 0.211

O=C1N[C@H](c2ccc(Cl)cc2)[C@@H]1C1CC1, C12H12ClNO:

Vibrational wavenumbers, cm⁻¹: 30, 50, 54, 92, 127, 151, 180, 216, 275, 324, 344, 366, 400, 418, 473, 492, 522, 568, 639, 671, 711, 731, 766, 793, 806, 830, 838, 846, 871, 927, 931, 965, 984, 988, 1012, 1035, 1056, 1065, 1089, 1120, 1121, 1124, 1140, 1183, 1192, 1198, 1206, 1235, 1241, 1286, 1305, 1321, 1341, 1381, 1390, 1411, 1443, 1473, 1518, 1532, 1623, 1648, 1847, 3050, 3079, 3144, 3149, 3156, 3172, 3195, 3212, 3213, 3232, 3247, 3608
Zero-point energy: 564.5 kJ/mol
Entropy at 298.15 K (vibrations below 60 cm^-1 counted as 60): 482.8 J/(mol K)
Rotational constants (GHz): 1.231, 0.279, 0.262

CN[C@]12CC[C@](OC)([N+](=O)[O-])[C@H]1C[C@@H](/C=N/c1ccccn1)CS2, C16H22N4O3S:

Vibrational wavenumbers, cm⁻¹: 20, 28, 37, 55, 66, 80, 92, 110, 122, 128, 140, 157, 174, 199, 206, 223, 227, 266, 281, 302, 312, 331, 350, 358, 376, 385, 416, 422, 438, 463, 494, 507, 528, 543, 575, 608, 631, 684, 712, 728, 754, 773, 784, 799, 806, 810, 845, 861, 878, 884, 903, 912, 938, 961, 984, 1001, 1005, 1011, 1012, 1023, 1033, 1053, 1065, 1080, 1091, 1116, 1133, 1137, 1156, 1156, 1160, 1166, 1181, 1192, 1199, 1239, 1244, 1250, 1260, 1262, 1267, 1278, 1281, 1299, 1317, 1321, 1323, 1342, 1363, 1380, 1386, 1388, 1416, 1461, 1470, 1470, 1480, 1486, 1492, 1497, 1499, 1506, 1508, 1514, 1519, 1530, 1604, 1614, 1639, 1695, 3011, 3016, 3034, 3040, 3056, 3058, 3079, 3087, 3097, 3097, 3100, 3106, 3126, 3132, 3139, 3158, 3159, 3174, 3194, 3213, 3219, 3522
Zero-point energy: 993.2 kJ/mol
Entropy at 298.15 K (vibrations below 60 cm^-1 counted as 60): 660.5 J/(mol K)
Rotational constants (GHz): 0.426, 0.112, 0.095